Bond dissociation enthalpies (computed, gas phase, 298.15 K, some bonds left out, ±2 kJ/mol)

CC(CC(N)=O)c1nc(Br)nn1C:

bond	radicals formed	bond dissociation enthalpy (kJ/mol)
C-C	C[CH]c1nc(Br)nn1C + [CH2]C(N)=O	325.0
C-C	methyl radical, [CH3] + Cn1nc(Br)nc1[CH]CC(N)=O	330.4
C-Br	CC(CC(N)=O)c1n[c]nn1C + bromine atom, [Br]	356.6
C-H	C[C](CC(N)=O)c1nc(Br)nn1C + hydrogen atom, [H]	372.0
C-C	[CH2]C(C)c1nc(Br)nn1C + N[C]=O	382.8
C-N	CC(CC(N)=O)C1=NC(Br)=N[N]1 + methyl radical, [CH3]	384.1
C-H	CC([CH]C(N)=O)c1nc(Br)nn1C + hydrogen atom, [H]	402.1
C-H	[CH2]n1nc(Br)nc1C(C)CC(N)=O + hydrogen atom, [H]	402.6
C-N	CC(C[C]=O)c1nc(Br)nn1C + amino radical, [NH2]	422.9
C-H	[CH2]C(CC(N)=O)c1nc(Br)nn1C + hydrogen atom, [H]	429.4
N-H	CC(CC([NH])=O)c1nc(Br)nn1C + hydrogen atom, [H]	473.8
C-C	C[CH]CC(N)=O + Cn1[c]nc(Br)n1	476.4

CC(CC(O)c1c(C(=O)O)ccc2c1CCSC2)c1ccccc1:

bond	radicals formed	bond dissociation enthalpy (kJ/mol)
C-C	[CH2]C(C)c1ccccc1 + O=C(O)c1ccc2c(c1[CH]O)CCSC2	300.4
C-C	methyl radical, [CH3] + O=C(O)c1ccc2c(c1C(O)C[CH]c1ccccc1)CCSC2	322.2
C-H	CC(CC(O)c1c(C(=O)O)ccc2c1CCS[CH]2)c1ccccc1 + hydrogen atom, [H]	332.9
C-C	C[CH]c1ccccc1 + [CH2]C(O)c1c(C(=O)O)ccc2c1CCSC2	337.6
C-H	CC(CC(O)c1c(C(=O)O)ccc2c1[CH]CSC2)c1ccccc1 + hydrogen atom, [H]	361.9
C-H	C[C](CC(O)c1c(C(=O)O)ccc2c1CCSC2)c1ccccc1 + hydrogen atom, [H]	364.7
C-O	CC(C[CH]c1c(C(=O)O)ccc2c1CCSC2)c1ccccc1 + hydroxyl radical, [OH]	365.3
C-H	CC(C[C](O)c1c(C(=O)O)ccc2c1CCSC2)c1ccccc1 + hydrogen atom, [H]	371.1
C-H	CC(CC(O)c1c(C(=O)O)ccc2c1C[CH]SC2)c1ccccc1 + hydrogen atom, [H]	381.8
C-C	CC(C[CH]O)c1ccccc1 + O=C(O)c1[c]c2c(cc1)CSCC2	405.0
C-H	CC([CH]C(O)c1c(C(=O)O)ccc2c1CCSC2)c1ccccc1 + hydrogen atom, [H]	408.7
C-H	[CH2]C(CC(O)c1c(C(=O)O)ccc2c1CCSC2)c1ccccc1 + hydrogen atom, [H]	427.0
C-C	CC(CC(O)c1[c]ccc2c1CCSC2)c1ccccc1 + O=[C]O	434.4
C-C	C[CH]CC(O)c1c(C(=O)O)ccc2c1CCSC2 + phenyl radical, [c]1ccccc1	434.8
O-H	CC(CC([O])c1c(C(=O)O)ccc2c1CCSC2)c1ccccc1 + hydrogen atom, [H]	440.6
C-O	CC(CC(O)c1c([C]=O)ccc2c1CCSC2)c1ccccc1 + hydroxyl radical, [OH]	455.7
O-H	CC(CC(O)c1c(C([O])=O)ccc2c1CCSC2)c1ccccc1 + hydrogen atom, [H]	457.4
C-H	CC(CC(O)c1c(C(=O)O)ccc2c1CCSC2)c1c[c]ccc1 + hydrogen atom, [H]	470.4
C-H	CC(CC(O)c1c(C(=O)O)ccc2c1CCSC2)c1[c]cccc1 + hydrogen atom, [H]	471.9
C-H	CC(CC(O)c1c(C(=O)O)ccc2c1CCSC2)c1cc[c]cc1 + hydrogen atom, [H]	472.8
C-H	CC(CC(O)c1c(C(=O)O)[c]cc2c1CCSC2)c1ccccc1 + hydrogen atom, [H]	473.1
C-H	CC(CC(O)c1c(C(=O)O)c[c]c2c1CCSC2)c1ccccc1 + hydrogen atom, [H]	473.6

CC(CC1OCCCC1OC(F)(F)F)C[Si](C)(C)C:

bond	radicals formed	bond dissociation enthalpy (kJ/mol)
C-C	C[CH]CC1OCCCC1OC(F)(F)F + [CH2][Si](C)(C)C	355.8
C-C	methyl radical, [CH3] + C[Si](C)(C)C[CH]CC1OCCCC1OC(F)(F)F	357.9
C-C	C[CH]C[Si](C)(C)C + [CH2]C1OCCCC1OC(F)(F)F	362.8
C-Si	[CH2]C(C)CC1OCCCC1OC(F)(F)F + C[Si](C)C	375.4
C-C	[CH2]C(C)C[Si](C)(C)C + FC(F)(F)OC1[CH]OCCC1	376.6
C-Si	CC(CC1OCCCC1OC(F)(F)F)C[Si](C)C + methyl radical, [CH3]	388.7
C-H	C[C](CC1OCCCC1OC(F)(F)F)C[Si](C)(C)C + hydrogen atom, [H]	391.5
C-H	CC(C[C]1OCCCC1OC(F)(F)F)C[Si](C)(C)C + hydrogen atom, [H]	402.2
C-H	CC(CC1O[CH]CCC1OC(F)(F)F)C[Si](C)(C)C + hydrogen atom, [H]	405.4
C-H	CC([CH][Si](C)(C)C)CC1OCCCC1OC(F)(F)F + hydrogen atom, [H]	406.9
C-H	CC([CH]C1OCCCC1OC(F)(F)F)C[Si](C)(C)C + hydrogen atom, [H]	415.0
C-H	CC(CC1OCC[CH]C1OC(F)(F)F)C[Si](C)(C)C + hydrogen atom, [H]	419.6
C-H	CC(CC1OC[CH]CC1OC(F)(F)F)C[Si](C)(C)C + hydrogen atom, [H]	420.1
C-H	CC(CC1OCCC[C]1OC(F)(F)F)C[Si](C)(C)C + hydrogen atom, [H]	423.2
C-H	[CH2][Si](C)(C)CC(C)CC1OCCCC1OC(F)(F)F + hydrogen atom, [H]	423.4
C-O	CC(CC1[CH]CCCO1)C[Si](C)(C)C + [O]C(F)(F)F	424.6
C-H	[CH2]C(CC1OCCCC1OC(F)(F)F)C[Si](C)(C)C + hydrogen atom, [H]	425.5
C-O	CC(CC1OCCCC1[O])C[Si](C)(C)C + F[C](F)F	439.0
C-F	CC(CC1OCCCC1O[C](F)F)C[Si](C)(C)C + fluorine atom, [F]	536.8

CC(CC=O)(C(N)Cl)C1CCCN1:

bond	radicals formed	bond dissociation enthalpy (kJ/mol)
C-C	C[C](CC=O)C(N)Cl + [CH]1CCCN1	321.7
C-C	C[C](C(N)Cl)C1CCCN1 + [CH2]C=O	327.0
C-Cl	CC([CH]N)(CC=O)C1CCCN1 + chlorine atom, [Cl]	345.2
C-C	C[C](CC=O)C1CCCN1 + N[CH]Cl	349.9
C-C	[CH2]C(C)(C(N)Cl)C1CCCN1 + formyl radical, [CH]=O	350.9
C-C	methyl radical, [CH3] + NC(Cl)[C](CC=O)C1CCCN1	359.2
C-N	CC([CH]Cl)(CC=O)C1CCCN1 + amino radical, [NH2]	375.7
C-H	CC(C[C]=O)(C(N)Cl)C1CCCN1 + hydrogen atom, [H]	377.6
C-H	CC(CC=O)([C]1CCCN1)C(N)Cl + hydrogen atom, [H]	383.6
C-H	CC(CC=O)([C](N)Cl)C1CCCN1 + hydrogen atom, [H]	386.0
N-H	CC(CC=O)(C(N)Cl)C1CCC[N]1 + hydrogen atom, [H]	390.4
C-H	CC([CH]C=O)(C(N)Cl)C1CCCN1 + hydrogen atom, [H]	390.5
C-H	CC(CC=O)(C(N)Cl)C1CC[CH]N1 + hydrogen atom, [H]	393.6
C-H	CC(CC=O)(C(N)Cl)C1[CH]CCN1 + hydrogen atom, [H]	414.2
C-H	CC(CC=O)(C(N)Cl)C1C[CH]CN1 + hydrogen atom, [H]	414.3
C-H	[CH2]C(CC=O)(C(N)Cl)C1CCCN1 + hydrogen atom, [H]	436.5
N-H	CC(CC=O)(C([NH])Cl)C1CCCN1 + hydrogen atom, [H]	440.3

CC(CC=O)CSc1cccc(P(C)C)c1:

bond	radicals formed	bond dissociation enthalpy (kJ/mol)
C-S	[CH2]C(C)CC=O + CP(C)c1cccc([S])c1	291.8
C-P	C[P]c1cccc(SCC(C)CC=O)c1 + methyl radical, [CH3]	298.3
C-C	C[CH]CSc1cccc(P(C)C)c1 + [CH2]C=O	342.0
C-C	C[CH]CC=O + [CH2]Sc1cccc(P(C)C)c1	346.5
C-P	CC(CC=O)CSc1c[c]ccc1 + C[P]C	360.0
C-C	[CH2]C(C)CSc1cccc(P(C)C)c1 + formyl radical, [CH]=O	360.8
C-C	methyl radical, [CH3] + CP(C)c1cccc(SC[CH]CC=O)c1	366.7
C-S	CC(C[S])CC=O + CP(C)c1c[c]ccc1	366.8
C-H	CC(C[C]=O)CSc1cccc(P(C)C)c1 + hydrogen atom, [H]	376.9
C-H	CC([CH]C=O)CSc1cccc(P(C)C)c1 + hydrogen atom, [H]	380.0
C-H	CC([CH]Sc1cccc(P(C)C)c1)CC=O + hydrogen atom, [H]	394.0
C-H	C[C](CC=O)CSc1cccc(P(C)C)c1 + hydrogen atom, [H]	401.5
C-H	[CH2]P(C)c1cccc(SCC(C)CC=O)c1 + hydrogen atom, [H]	404.5
C-H	[CH2]C(CC=O)CSc1cccc(P(C)C)c1 + hydrogen atom, [H]	427.7
C-H	CC(CC=O)CSc1cc[c]c(P(C)C)c1 + hydrogen atom, [H]	466.9
C-H	CC(CC=O)CSc1[c]c(P(C)C)ccc1 + hydrogen atom, [H]	468.6
C-H	CC(CC=O)CSc1c[c]cc(P(C)C)c1 + hydrogen atom, [H]	468.6
C-H	CC(CC=O)CSc1[c]ccc(P(C)C)c1 + hydrogen atom, [H]	474.1

CC(CCCO)c1cnnn1CO:

bond	radicals formed	bond dissociation enthalpy (kJ/mol)
C-C	C[CH]c1cnnn1CO + [CH2]CCO	328.3
C-C	methyl radical, [CH3] + OCCC[CH]c1cnnn1CO	333.3
C-H	C[C](CCCO)c1cnnn1CO + hydrogen atom, [H]	378.7
C-C	[CH2]C(C)c1cnnn1CO + [CH2]CO	383.8
C-O	[CH2]n1nncc1C(C)CCCO + hydroxyl radical, [OH]	386.6
C-H	CC(CCCO)c1cnnn1[CH]O + hydrogen atom, [H]	387.9
C-N	CC(CCCO)C1=CN=N[N]1 + [CH2]O	390.1
C-O	[CH2]CCC(C)c1cnnn1CO + hydroxyl radical, [OH]	400.4
C-H	CC(CC[CH]O)c1cnnn1CO + hydrogen atom, [H]	403.0
C-H	CC([CH]CCO)c1cnnn1CO + hydrogen atom, [H]	410.2
C-H	CC(C[CH]CO)c1cnnn1CO + hydrogen atom, [H]	417.1
C-H	[CH2]C(CCCO)c1cnnn1CO + hydrogen atom, [H]	426.7
O-H	CC(CCC[O])c1cnnn1CO + hydrogen atom, [H]	446.6
O-H	CC(CCCO)c1cnnn1C[O] + hydrogen atom, [H]	452.8
C-C	C[CH]CCCO + OCn1[c]cnn1	473.6
C-H	CC(CCCO)c1[c]nnn1CO + hydrogen atom, [H]	494.6